**Reaction thermochemistry (computed, gas phase, 298.15 K, ±0.5 kcal/mol)**

reaction                                         ΔH (kcal/mol)
CSC1C=C1[SiH3] + BrBr → CSC1C(Br)C1([SiH3])Br    -43.0
CSC1C=C1[SiH3] + ClCl → CSC1(Cl)C=C1[SiH3] + Cl  -32.0
CSC1C=C1[SiH3] + OO → CS(=O)C1C=C1[SiH3] + O     -52.8
CSC1C=C1[SiH3] + ClCl → [SiH3]C1=CC1SCCl + Cl    -28.5